**Electron affinities of radicals, computed (isolated molecules, 298.15 K, machine-learned potential, ±0.5 kcal/mol)**

{"radical": "FC(F)(F)CSC[S]", "anion": "FC(F)(F)CSC[S-]", "electron_affinity_kcal_per_mol": 63.3}
{"radical": "FCSC[S]", "anion": "FCSC[S-]", "electron_affinity_kcal_per_mol": 59.8}
{"radical": "N#C[CH]CSCCCO", "anion": "N#C[CH-]CSCCCO", "electron_affinity_kcal_per_mol": 51.8}
{"radical": "N#CCCSCCC[O]", "anion": "N#CCCSCCC[O-]", "electron_affinity_kcal_per_mol": 60.7}
{"radical": "N#C[CH]CSCCN", "anion": "N#C[CH-]CSCCN", "electron_affinity_kcal_per_mol": 43.3}
{"radical": "N#CCCSCC[NH]", "anion": "N#CCCSCC[NH-]", "electron_affinity_kcal_per_mol": 37.4}
{"radical": "N#C[CH]CSCN", "anion": "N#C[CH-]CSCN", "electron_affinity_kcal_per_mol": 45.2}